# Proton affinities, computed (gas phase, 298.15 K, ±0.5 kcal/mol)

## CC(=O)OOC(=O)Cc1ccccc1

ion formed	atom	proton affinity (kcal/mol)
CC(=O)OOC(=[OH+])Cc1ccccc1	O	198.0
CC(=[OH+])OOC(=O)Cc1ccccc1	O	196.7

## COC(=O)c1ccc2ccc(CO)nc2c1

ion formed	atom	proton affinity (kcal/mol)
COC(=O)c1ccc2ccc(CO)[nH+]c2c1	N	230.3
COC(=[OH+])c1ccc2ccc(CO)nc2c1	O	203.1
C[OH+]C(=O)c1ccc2ccc(CO)nc2c1	O	180.4

## O=CC(=O)c1ccncc1

ion formed	atom	proton affinity (kcal/mol)
O=CC(=O)c1cc[nH+]cc1	N	216.8
O=CC(=[OH+])c1ccncc1	O	187.9
O=C(C=[OH+])c1ccncc1	O	179.4

## CSC1CC(Br)CCC1=O

ion formed	atom	proton affinity (kcal/mol)
CSC1CC(Br)CCC1=[OH+]	O	206.4
C[SH+]C1CC(Br)CCC1=O	S	205.4

## CC(=O)COCCl

ion formed	atom	proton affinity (kcal/mol)
CC(=[OH+])COCCl	O	198.7

## COC(=O)COC(=O)CC(C)=O

ion formed	atom	proton affinity (kcal/mol)
COC(=[OH+])COC(=O)CC(C)=O	O	213.7
COC(=O)COC(=O)CC(C)=[OH+]	O	213.3
COC(=O)COC(=[OH+])CC(C)=O	O	210.2

## NNC1COC1

ion formed	atom	proton affinity (kcal/mol)
N[NH2+]C1COC1	N	213.1
[NH3+]NC1COC1	N	213.0
NNC1C[OH+]C1	O	207.9